**Geometry of C=C[C@@H](S)C=O, C4H6OS (computed, isolated molecules, Å, at the energy minimum)**

12
C4H6OS
C 0.93 0.25 1.85
C 0.79 0.35 0.53
C -0.47 0.00 -0.19
S -1.07 1.51 -1.03
C -0.21 -1.01 -1.29
O -0.90 -1.99 -1.46
H 0.11 -0.08 2.47
H 1.86 0.51 2.34
H 1.62 0.70 -0.08
H -1.22 -0.38 0.48
H -2.08 0.92 -1.68
H 0.65 -0.78 -1.94

Rotational constants (GHz): 3.103, 2.447, 1.486